## Bond strengths of OCc1cccc(-c2ccccc2)c1F (calculated, isolated molecules, 298.15 K, ±0.6 kcal/mol)

bond	radicals formed	bond dissociation enthalpy (kcal/mol)
C-O	[OH] (hydroxyl radical) + [CH2]c1cccc(-c2ccccc2)c1F	81.4
C-H	O[CH]c1cccc(-c2ccccc2)c1F + [H] (hydrogen atom)	83.4
C-C	[CH2]O + Fc1[c]cccc1-c1ccccc1	101.5
O-H	[O]Cc1cccc(-c2ccccc2)c1F + [H] (hydrogen atom)	104.9
C-H	OCc1cccc(-c2c[c]ccc2)c1F + [H] (hydrogen atom)	112.7
C-H	OCc1cccc(-c2cc[c]cc2)c1F + [H] (hydrogen atom)	113.0
C-H	OCc1cccc(-c2[c]cccc2)c1F + [H] (hydrogen atom)	113.0
C-H	OCc1cc[c]c(-c2ccccc2)c1F + [H] (hydrogen atom)	113.1
C-H	OCc1[c]ccc(-c2ccccc2)c1F + [H] (hydrogen atom)	113.4
C-H	OCc1c[c]cc(-c2ccccc2)c1F + [H] (hydrogen atom)	113.4
C-C	OCc1ccc[c]c1F + [c]1ccccc1 (phenyl radical)	119.1
C-F	OCc1[c]c(-c2ccccc2)ccc1 + [F] (fluorine atom)	125.7